Conformers (computed, gas phase, atoms numbered as in the SMILES, hydrogens last, machine-learned potential, ±0.4 kJ/mol)

C[C@H]1[C@@H](NS(=O)(=O)C(C)(C)c2cnsn2)[C@H]1[C@H](N)C(C)(C)C:

conformer: shape | energy above the lowest (kJ/mol)
1: C2-C3-N4-S5 -131°; C3-N4-S5-O6 -24°; N4-S5-C8-C9 -180°; S5-C8-C11-C12 -57°; C3-C16-C17-N18 -52°; hydrogen bond N4-H···N18 2.00 Å | 0.00
2: C2-C3-N4-S5 -87°; C3-N4-S5-O6 29°; N4-S5-C8-C9 175°; S5-C8-C11-C12 68°; C3-C16-C17-N18 -73° | 12.75
3: C2-C3-N4-S5 -104°; C3-N4-S5-O6 39°; N4-S5-C8-C9 -60°; S5-C8-C11-C12 -66°; C3-C16-C17-N18 -61°; hydrogen bond N4-H···N18 2.21 Å | 13.58
4: C2-C3-N4-S5 -121°; C3-N4-S5-O6 143°; N4-S5-C8-C9 63°; S5-C8-C11-C12 -70°; C3-C16-C17-N18 -69° | 16.18
5: C2-C3-N4-S5 -80°; C3-N4-S5-O6 4°; N4-S5-C8-C9 -63°; S5-C8-C11-C12 61°; C3-C16-C17-N18 36°; hydrogen bond N4-H···N18 1.97 Å | 17.36

C[C@H]1[C@@H]2CCCOC[C@H]2C[C@H]1NS(=O)(=O)c1ccccc1:

1: C10-C11-N12-S13 -146°; C11-N12-S13-O14 176°; N12-S13-C16-C17 -89° | 0.00
2: C10-C11-N12-S13 -143°; C11-N12-S13-O14 -176°; N12-S13-C16-C17 -85° | 0.11
3: C10-C11-N12-S13 -160°; C11-N12-S13-O14 -30°; N12-S13-C16-C17 -116° | 3.49
4: C10-C11-N12-S13 -145°; C11-N12-S13-O14 44°; N12-S13-C16-C17 89° | 4.96
5: C10-C11-N12-S13 -159°; C11-N12-S13-O14 -29°; N12-S13-C16-C17 73° | 7.79

C[C@H]1[C@@H]2CCCOC[C@@H]2C[C@H]1NS(=O)(=O)c1ccccc1:

1: C10-C11-N12-S13 -100°; C11-N12-S13-O14 -52°; N12-S13-C16-C17 83° | 0.00
2: C10-C11-N12-S13 -86°; C11-N12-S13-O14 167°; N12-S13-C16-C17 117° | 3.92
3: C10-C11-N12-S13 -109°; C11-N12-S13-O14 160°; N12-S13-C16-C17 -75° | 4.10
4: C10-C11-N12-S13 -95°; C11-N12-S13-O14 164°; N12-S13-C16-C17 -73° | 6.17
5: C10-C11-N12-S13 -102°; C11-N12-S13-O14 -52°; N12-S13-C16-C17 -94° | 10.89

C[C@H]1[C@H]2CC[C@@H]2[C@H](CNCN)C[C@H]1Nc1cnccn1:

1: C6-C7-C8-N9 -175°; C7-C8-N9-C10 180°; C8-N9-C10-N11 -82°; N9-C10-N11-H37 65°; C12-C13-N14-C15 -71°; C1 on C2 axial; C4 on C3 equatorial; C5 on C6 equatorial; C8 on C7 axial; N14 on C13 equatorial | 0.00
2: C6-C7-C8-N9 -65°; C7-C8-N9-C10 -143°; C8-N9-C10-N11 76°; N9-C10-N11-H37 -78°; C12-C13-N14-C15 -77°; C1 on C2 axial; C4 on C3 equatorial; C5 on C6 equatorial; C8 on C7 axial; N14 on C13 equatorial; hydrogen bond N11-H···N20 2.21 Å | 2.15
3: C6-C7-C8-N9 -75°; C7-C8-N9-C10 171°; C8-N9-C10-N11 59°; N9-C10-N11-H37 58°; C12-C13-N14-C15 -74°; C1 on C2 axial; C4 on C3 equatorial; C5 on C6 equatorial; C8 on C7 axial; N14 on C13 equatorial | 2.84
4: C6-C7-C8-N9 79°; C7-C8-N9-C10 -172°; C8-N9-C10-N11 -179°; N9-C10-N11-H37 51°; C12-C13-N14-C15 -174°; C1 on C2 axial; C4 on C3 equatorial; C5 on C6 equatorial; C8 on C7 axial; N14 on C13 equatorial | 4.00
5: C6-C7-C8-N9 72°; C7-C8-N9-C10 77°; C8-N9-C10-N11 59°; N9-C10-N11-H37 57°; C12-C13-N14-C15 -74°; C1 on C2 axial; C4 on C3 equatorial; C5 on C6 equatorial; C8 on C7 axial; N14 on C13 equatorial | 5.62

C[C@H]1[C@H](O)[C@]1(F)NC(=O)c1ccc(B(O)O)c(C(F)(F)F)c1NO:

1: C2-C3-O4-H30 61°; C3-C5-N7-C8 -127°; C5-N7-C8-O9 -5°; N7-C8-C10-C11 42°; C12-C13-B14-O15 -87°; hydrogen bond N23-H···O9 2.05 Å | 0.00
2: C2-C3-O4-H30 -168°; C3-C5-N7-C8 -131°; C5-N7-C8-O9 -4°; N7-C8-C10-C11 -35°; C12-C13-B14-O15 -111°; hydrogen bond N23-H···O9 1.90 Å | 2.36
3: C2-C3-O4-H30 -171°; C3-C5-N7-C8 -127°; C5-N7-C8-O9 -6°; N7-C8-C10-C11 42°; C12-C13-B14-O15 90°; hydrogen bond N23-H···O9 2.06 Å | 12.71
4: C2-C3-O4-H30 -165°; C3-C5-N7-C8 -116°; C5-N7-C8-O9 161°; N7-C8-C10-C11 -50°; C12-C13-B14-O15 -117°; hydrogen bond N23-H···O9 2.03 Å | 26.92
5: C2-C3-O4-H30 71°; C3-C5-N7-C8 -123°; C5-N7-C8-O9 163°; N7-C8-C10-C11 116°; C12-C13-B14-O15 -92° | 27.83

C[C@H]1[C@@H](O)[C@]1(F)NC(=O)c1ccc(B(O)O)c(C(F)(F)F)c1NO:

1: C2-C3-O4-H30 70°; C3-C5-N7-C8 -157°; C5-N7-C8-O9 -143°; N7-C8-C10-C11 -112°; C12-C13-B14-O15 -81° | 0.00
2: C2-C3-O4-H30 -80°; C3-C5-N7-C8 59°; C5-N7-C8-O9 -7°; N7-C8-C10-C11 -36°; C12-C13-B14-O15 44°; hydrogen bond N23-H···O9 1.88 Å | 0.51
3: C2-C3-O4-H30 77°; C3-C5-N7-C8 -118°; C5-N7-C8-O9 161°; N7-C8-C10-C11 -42°; C12-C13-B14-O15 -58°; hydrogen bond N23-H···O9 1.99 Å | 0.94
4: C2-C3-O4-H30 70°; C3-C5-N7-C8 -131°; C5-N7-C8-O9 5°; N7-C8-C10-C11 35°; C12-C13-B14-O15 119°; hydrogen bond N23-H···O9 1.89 Å | 7.09